A relaxed molecule: computed positions (Å); atoms in the order of the SMILES, hydrogens last

atom x y z
C1 2.272 -2.310 -0.551
S2 1.123 -1.643 0.611
O3 0.866 -2.649 1.598
O4 1.625 -0.359 1.022
C5 -0.355 -1.448 -0.285
C6 -0.824 -0.309 -0.821
O7 -2.030 -0.340 -1.416
C8 -0.110 1.009 -0.867
S9 -0.998 2.289 -0.002
C10 -0.972 1.765 1.679
O11 -0.261 3.506 -0.129
O12 -2.359 2.225 -0.485
H13 1.877 -3.244 -0.939
H14 2.433 -1.588 -1.347
H15 3.193 -2.486 0.001
H16 -0.961 -2.343 -0.327
H17 -2.406 0.558 -1.396
H18 0.891 0.960 -0.451
H19 -0.084 1.376 -1.896
H20 -1.471 2.552 2.240
H21 -1.512 0.827 1.768
H22 0.062 1.651 1.991

SMILES: CS(=O)(=O)/C=C(/O)CS(C)(=O)=O